Distorted molecules, calculated positions (Å) and forces (eV/Å, ±0.009). Atoms in the order of the SMILES, hydrogens last

C=C[C@H](OC)S/C=C\C1CC1

Energy above the relaxed shape: 0.461 eV

atom,x (Å),y (Å),z (Å),Fx (eV/Å),Fy (eV/Å),Fz (eV/Å)
C1,3.433,0.865,1.067,-1.005,-1.749,-1.771
C2,2.461,0.786,0.122,0.014,2.053,1.785
C3,2.034,-0.407,-0.597,2.329,-2.664,-0.016
O4,2.130,-0.152,-1.979,-0.444,0.542,0.945
C5,2.031,-1.294,-2.770,1.249,0.596,-1.136
S6,0.453,-1.104,-0.037,-0.466,1.161,-0.587
C7,-0.552,0.284,-0.591,-1.771,-1.349,2.479
C8,-1.735,0.589,0.018,0.526,0.603,-1.233
C9,-2.318,-0.075,1.192,-0.401,0.506,0.016
C10,-3.207,0.738,2.112,-0.249,0.977,-1.769
C11,-3.829,-0.295,1.229,0.202,-0.368,-0.439
H12,4.008,-0.040,1.259,0.082,0.307,0.156
H13,3.644,1.746,1.606,0.130,0.753,0.391
H14,1.820,1.671,-0.025,0.405,-0.363,-0.131
H15,2.787,-1.268,-0.331,-1.193,1.241,-0.396
H16,2.833,-1.995,-2.561,0.272,-0.134,0.116
H17,2.155,-0.901,-3.784,-0.124,-0.429,0.057
H18,1.116,-1.800,-2.667,-1.347,-0.536,0.153
H19,-0.252,0.765,-1.463,0.618,0.734,-1.289
H20,-2.338,1.413,-0.452,0.590,-0.838,0.530
H21,-1.694,-0.803,1.659,0.201,-0.436,0.228
H22,-3.169,0.565,3.146,0.104,-0.182,1.103
H23,-3.371,1.781,1.792,0.155,-0.622,0.423
H24,-4.341,0.050,0.315,0.099,-0.355,0.780
H25,-4.163,-1.233,1.691,0.026,0.554,-0.393

S[C@H](Br)CCC1CCC1

Energy above the relaxed shape: 0.215 eV

atom,x (Å),y (Å),z (Å),Fx (eV/Å),Fy (eV/Å),Fz (eV/Å)
S1,-2.500,-2.802,1.247,4.012,-1.654,-0.183
C2,-1.740,-1.557,0.174,-0.525,0.151,0.099
Br3,-2.660,-1.504,-1.561,0.022,0.037,-0.069
C4,-0.252,-1.797,-0.011,-0.121,-0.267,0.153
C5,0.460,-0.760,-0.872,-0.059,0.032,-0.011
C6,0.298,0.657,-0.366,0.007,-0.014,-0.008
C7,1.208,1.763,-0.943,0.000,0.000,0.007
C8,1.274,2.383,0.470,0.007,-0.009,-0.015
C9,0.844,1.012,1.038,0.008,0.017,-0.016
H10,-3.642,-2.350,1.321,-3.410,1.641,0.033
H11,-1.942,-0.582,0.602,0.063,0.050,-0.068
H12,0.187,-1.798,0.991,0.002,-0.008,0.012
H13,-0.109,-2.797,-0.427,0.009,0.027,0.017
H14,0.108,-0.830,-1.903,0.002,0.004,0.010
H15,1.524,-1.009,-0.881,-0.001,-0.013,0.006
H16,-0.744,0.977,-0.448,-0.005,0.007,0.000
H17,0.820,2.373,-1.756,0.001,-0.003,0.001
H18,2.174,1.348,-1.237,-0.002,0.004,0.005
H19,0.494,3.129,0.611,-0.007,0.003,-0.002
H20,2.224,2.795,0.801,0.007,0.005,0.009
H21,0.159,0.997,1.883,-0.011,-0.004,0.013
H22,1.714,0.396,1.274,0.005,-0.007,0.004

O=C(/C=C/O)CBr

Energy above the relaxed shape: 0.565 eV

atom,x (Å),y (Å),z (Å),Fx (eV/Å),Fy (eV/Å),Fz (eV/Å)
O1,1.639,-0.820,-0.687,0.268,0.314,0.138
C2,0.471,-0.686,-0.379,0.189,-1.331,-0.835
C3,-0.064,0.501,0.296,-0.312,-0.304,-0.039
C4,0.765,1.505,0.610,0.046,-0.005,-0.009
O5,0.430,2.649,1.226,-0.023,-0.037,-0.013
C6,-0.439,-1.908,-0.728,-4.411,6.532,5.512
Br7,-1.991,-1.197,-1.744,0.404,-0.388,0.006
H8,-1.123,0.550,0.518,0.006,0.007,0.005
H9,1.816,1.457,0.370,0.022,-0.006,-0.005
H10,-0.514,2.651,1.411,0.006,0.003,-0.003
H11,0.003,-2.597,-1.218,3.030,-4.614,-3.341
H12,-0.933,-2.201,0.257,0.773,-0.170,-1.417

CO[C@](N)(O)Cc1ccc(C)cc1

Energy above the relaxed shape: 0.485 eV

atom,x (Å),y (Å),z (Å),Fx (eV/Å),Fy (eV/Å),Fz (eV/Å)
C1,-3.459,0.467,2.700,-1.943,1.378,-1.265
O2,-2.748,-0.379,1.876,-0.369,-1.760,-0.587
C3,-1.709,0.147,1.133,1.954,-1.078,1.792
N4,-0.642,0.503,2.127,-0.907,1.310,-1.821
O5,-2.028,1.264,0.444,-0.456,0.440,-1.325
C6,-1.280,-0.960,0.149,-0.830,1.189,-1.200
C7,0.033,-0.667,-0.557,-1.050,-0.147,0.411
C8,0.076,0.277,-1.576,-0.447,0.282,-0.497
C9,1.267,0.564,-2.233,1.043,-0.345,0.316
C10,2.468,-0.071,-1.853,-1.415,-1.001,1.524
C11,3.762,0.178,-2.530,-0.555,2.424,0.388
C12,2.378,-1.015,-0.780,1.687,0.146,-1.011
C13,1.190,-1.331,-0.163,-0.288,0.464,-0.034
H14,-3.994,1.255,2.068,0.344,-0.977,0.809
H15,-4.208,-0.112,3.261,0.459,0.190,-0.284
H16,-2.812,1.003,3.329,0.810,0.615,1.254
H17,-0.482,-0.230,2.767,0.257,-0.953,0.515
H18,0.194,0.729,1.599,0.131,-0.172,0.313
H19,-1.877,2.011,1.002,0.134,0.660,0.568
H20,-2.119,-1.036,-0.588,0.685,0.011,0.468
H21,-1.239,-1.884,0.670,0.098,-0.760,0.574
H22,-0.854,0.779,-1.883,0.560,-0.277,0.236
H23,1.324,1.291,-3.029,-0.236,0.111,-0.101
H24,3.858,-0.427,-3.373,0.160,-0.876,-1.572
H25,3.785,1.264,-2.836,0.239,-1.150,0.125
H26,4.598,-0.021,-1.901,0.565,-0.062,0.590
H27,3.314,-1.539,-0.485,-0.761,0.440,-0.156
H28,1.133,-2.043,0.648,0.132,-0.103,-0.028

C=NOC(=O)CCN

Energy above the relaxed shape: 0.262 eV

atom,x (Å),y (Å),z (Å),Fx (eV/Å),Fy (eV/Å),Fz (eV/Å)
C1,-2.242,2.018,1.760,0.952,-1.391,-0.969
N2,-1.230,1.338,1.252,-2.755,1.521,1.220
O3,-1.788,0.376,0.392,1.566,-0.322,-0.256
C4,-0.768,-0.417,-0.175,-0.509,0.696,0.548
O5,-1.164,-1.266,-0.902,0.084,-0.714,-0.596
C6,0.685,-0.146,0.193,-0.877,2.025,-0.977
C7,1.613,-1.070,-0.548,-0.202,0.153,0.976
N8,1.553,-0.787,-1.954,0.466,-0.412,-1.141
H9,-3.302,1.790,1.481,1.112,0.195,0.243
H10,-2.012,2.777,2.491,0.119,0.033,-0.116
H11,0.749,-0.180,1.260,0.246,-0.206,0.683
H12,0.907,0.943,-0.085,-0.300,-1.467,0.329
H13,1.340,-2.085,-0.275,0.123,-0.381,-0.035
H14,2.607,-0.856,-0.149,0.042,-0.178,-0.321
H15,0.711,-1.181,-2.372,0.113,0.174,0.347
H16,2.319,-1.273,-2.419,-0.180,0.273,0.067

C=C(C)COC(=O)/C=C\CF

Energy above the relaxed shape: 0.338 eV

atom,x (Å),y (Å),z (Å),Fx (eV/Å),Fy (eV/Å),Fz (eV/Å)
C1,-3.396,-0.656,-1.319,2.002,0.069,0.740
C2,-2.070,-0.429,-1.548,-2.252,-0.490,1.253
C3,-1.561,0.218,-2.755,1.080,-0.363,-0.971
C4,-1.082,-0.882,-0.534,0.979,0.873,-1.165
O5,-0.307,0.294,-0.121,-0.134,-1.119,0.280
C6,0.709,-0.009,0.729,-0.704,-0.142,-0.396
O7,0.976,-1.131,1.111,-0.126,0.485,-0.197
C8,1.391,1.219,1.102,1.871,0.448,1.240
C9,2.486,1.150,1.935,-0.822,2.772,-0.545
C10,3.082,-0.031,2.598,0.208,0.290,-1.516
F11,4.172,0.375,3.324,0.102,-0.088,0.365
H12,-3.734,-1.074,-0.371,0.133,-0.022,-0.307
H13,-4.134,-0.382,-2.019,-0.678,0.258,-0.731
H14,-0.950,1.085,-2.527,0.058,0.109,0.104
H15,-0.910,-0.487,-3.311,-0.185,0.337,0.231
H16,-2.342,0.510,-3.425,-0.517,0.203,-0.299
H17,-0.387,-1.574,-1.008,0.099,-0.103,0.160
H18,-1.532,-1.353,0.300,-0.394,-0.318,0.917
H19,1.018,2.176,0.697,0.374,-0.744,0.330
H20,3.005,2.136,2.221,-0.861,-1.582,-0.544
H21,3.390,-0.725,1.827,0.301,-0.326,-0.008
H22,2.351,-0.525,3.180,-0.535,-0.546,1.060

C#CCC(C)(C)CC

Energy above the relaxed shape: 0.337 eV

atom,x (Å),y (Å),z (Å),Fx (eV/Å),Fy (eV/Å),Fz (eV/Å)
C1,0.013,2.579,-1.898,-0.218,0.731,-0.083
C2,0.358,1.472,-1.564,0.069,-0.814,-0.047
C3,0.726,0.069,-1.181,0.537,3.198,2.022
C4,-0.209,-0.487,-0.116,-0.365,-1.689,-0.930
C5,-1.595,-0.669,-0.750,-0.160,-1.086,1.577
C6,0.357,-1.887,0.241,-0.470,0.257,1.831
C7,-0.347,0.371,1.098,0.334,-0.373,2.090
C8,0.966,0.739,1.828,-0.212,-1.384,-0.994
H9,-0.300,3.583,-2.162,0.276,-0.782,0.179
H10,0.742,-0.510,-2.036,0.078,-1.380,-1.664
H11,1.739,0.143,-0.742,-0.288,-0.273,-0.421
H12,-2.277,-1.124,0.004,0.366,0.288,-0.416
H13,-2.008,0.266,-1.023,-0.406,0.985,-0.428
H14,-1.594,-1.340,-1.591,0.187,-0.167,-0.450
H15,1.382,-1.809,0.648,-0.448,-0.072,-0.288
H16,-0.270,-2.394,1.043,0.623,0.662,-0.921
H17,0.361,-2.532,-0.611,0.075,-0.362,-0.609
H18,-1.029,-0.140,1.819,0.481,0.083,-0.453
H19,-0.852,1.283,0.891,-0.427,0.874,-0.580
H20,1.566,1.322,1.146,0.465,0.121,-0.041
H21,1.517,-0.156,2.172,-0.163,0.434,-0.333
H22,0.775,1.324,2.684,-0.337,0.748,0.959

C=CCBc1ccc([N+](=O)[O-])cc1

Energy above the relaxed shape: 1.308 eV

atom,x (Å),y (Å),z (Å),Fx (eV/Å),Fy (eV/Å),Fz (eV/Å)
C1,0.239,2.413,-2.853,-0.877,0.656,3.283
C2,0.184,2.477,-1.430,0.378,-0.536,-5.018
C3,1.432,2.273,-0.656,-1.347,0.950,2.734
B4,1.318,0.730,-0.737,2.781,-0.190,-2.333
C5,0.502,-0.230,0.125,1.579,-2.222,-4.184
C6,-0.249,0.179,1.101,-2.305,2.073,4.512
C7,-1.000,-0.705,1.900,0.989,-0.350,-2.029
C8,-0.973,-2.020,1.496,-0.364,0.315,2.440
N9,-1.767,-2.933,2.352,-2.126,-1.391,-1.232
O10,-2.567,-2.494,3.216,1.989,-0.617,-1.215
O11,-1.781,-4.112,1.916,0.115,1.316,1.385
C12,-0.174,-2.529,0.474,-2.062,-1.024,0.817
C13,0.443,-1.614,-0.259,3.262,1.621,-1.816
H14,-0.687,2.580,-3.394,0.173,-0.238,-0.081
H15,1.164,2.382,-3.410,0.074,-0.089,0.163
H16,-0.806,2.479,-1.005,0.050,0.105,0.404
H17,2.272,2.813,-1.059,0.268,-0.258,-0.269
H18,1.187,2.689,0.356,0.595,-0.329,-0.566
H19,2.112,0.294,-1.681,-1.435,0.209,1.312
H20,-0.199,1.230,1.402,-0.221,-0.282,-0.067
H21,-1.553,-0.392,2.725,-0.825,0.338,1.086
H22,-0.239,-3.565,0.220,0.189,-0.343,0.022
H23,1.126,-1.926,-1.087,-0.878,0.287,0.652